## Geometry, calculated (isolated molecules, Å, at the energy minimum)

### Cc1ncc[nH]1, C4H6N2

Rotational constants (GHz): 8.976, 3.626, 2.625

12
Cc1ncc[nH]1
H -1.122 -0.799 -1.260
C -0.051 0.437 0.081
C 0.419 -1.716 -0.112
H -0.622 2.056 -1.196
H -1.780 1.701 0.088
N -0.399 -0.708 -0.571
N 0.933 0.219 0.923
C -0.719 1.744 -0.157
H 2.011 -1.575 1.394
C 1.231 -1.122 0.808
H -0.246 2.488 0.475
H 0.345 -2.725 -0.472

### Clc1c[nH]c(Br)n1, C3H2BrClN2

Rotational constants (GHz): 5.690, 0.612, 0.553

9
Clc1c[nH]c(Br)n1
H -0.123 0.926 -1.761
N -0.087 0.458 -0.874
C 1.032 0.178 -0.120
N -0.818 -0.590 0.939
C -1.150 -0.025 -0.189
Cl 1.451 -1.069 2.293
H 2.027 0.447 -0.419
Br -2.877 0.139 -0.852
C 0.545 -0.464 0.981

### Clc1c[nH]c(Cl)n1, C3H2Cl2N2

Rotational constants (GHz): 6.114, 0.936, 0.812

9
Clc1c[nH]c(Cl)n1
H 0.092 1.004 -1.846
Cl -2.165 1.927 0.165
N 0.771 -0.474 -0.421
N -0.689 -0.064 1.198
C -0.911 0.772 0.136
C -0.030 0.549 -0.882
Cl 1.066 -2.018 1.729
H 1.541 -0.907 -0.896
C 0.326 -0.789 0.817